# Electron affinities of radicals (calculated, gas phase, 298.15 K, from a machine-learned potential, ±0.02 eV)

radical,anion,electron affinity (eV)
NCCOC(=O)[C](O)CN,NCCOC(=O)[C-](O)CN,1.481
[NH]CCOC(=O)C(O)CN,[NH-]CCOC(=O)C(O)CN,1.600
[NH]CC(O)C(=O)OCCN,[NH-]CC(O)C(=O)OCCN,1.824
C#CC[CH]C(=O)OC(C)C,C#CC[CH-]C(=O)OC(C)C,1.827
CC(C)[CH]C(=O)CCc1ccccc1,CC(C)[CH-]C(=O)CCc1ccccc1,1.958
CC(C)CC(=O)[CH]Cc1ccccc1,CC(C)CC(=O)[CH-]Cc1ccccc1,2.028
[CH2]C(=O)c1cocc1F,[CH2-]C(=O)c1cocc1F,2.164
CC(C)(Cl)C[O],CC(C)(Cl)C[O-],2.318
[S]CC=Cc1cccc(Br)c1,[S-]CC=Cc1cccc(Br)c1,2.464
NCCOC(=O)C([O])CN,NCCOC(=O)C([O-])CN,2.637
[C]#CCCC(=O)OC(C)C,[C-]#CCCC(=O)OC(C)C,2.988
C=Cc1cc(C([NH])=O)no1,C=Cc1cc(C([NH-])=O)no1,3.301
Cc1cccc2nc3c(c(S([NH])(=O)=O)c12)CC(F)S3,Cc1cccc2nc3c(c(S([NH-])(=O)=O)c12)CC(F)S3,3.997
C[Si](C)(C)NC(=O)[N]C(=O)O,C[Si](C)(C)NC(=O)[N-]C(=O)O,4.001
C[Si](C)(C)[N]C(=O)NC(=O)O,C[Si](C)(C)[N-]C(=O)NC(=O)O,4.144
C[Si](C)(C)NC(=O)NC([O])=O,C[Si](C)(C)NC(=O)NC(=O)[O-],4.337
O=CNCN(C1=NN=N[N]1)c1onc(C(F)(F)C=O)c1O,O=CNCN(c1nnn[n-]1)c1onc(C(F)(F)C=O)c1O,4.533